Computed effects of one substituent (gas phase, 298.15 K, ±1.9 kJ/mol):

**Bond dissociation enthalpy**

substituent: molecule; product; bond dissociation enthalpy (kJ/mol)
- H: CCCCBr; CC[CH]CBr + [H]; 402
- hydroxymethyl: CCCC(Br)CO; CC[CH]C(Br)CO + [H]; 402
- ethyl: CCCC(Br)CC; CC[CH]C(Br)CC + [H]; 402
- 2-furyl: CCCC(Br)c1ccco1; CC[CH]C(Br)c1ccco1 + [H]; 403
- benzyl: CCCC(Br)Cc1ccccc1; CC[CH]C(Br)Cc1ccccc1 + [H]; 403
- acetoxy: CCCC(Br)OC(C)=O; CC[CH]C(Br)OC(C)=O + [H]; 407

- dimethylamino: CN(C)c1cccc(CCN)c1; CN(C)c1c[c]ccc1 + [CH2]CN; 434
- methyl: Cc1cccc(CCN)c1; Cc1c[c]ccc1 + [CH2]CN; 434
- H: NCCc1ccccc1; [CH2]CN + [c]1ccccc1; 434
- hydroxymethyl: NCCc1cccc(CO)c1; [CH2]CN + OCc1c[c]ccc1; 434
- ethyl: CCc1cccc(CCN)c1; CCc1c[c]ccc1 + [CH2]CN; 434
- aminomethyl: NCCc1cccc(CN)c1; [CH2]CN + NCc1c[c]ccc1; 434
- methoxy: COc1cccc(CCN)c1; COc1c[c]ccc1 + [CH2]CN; 434
- amino: NCCc1cccc(N)c1; [CH2]CN + Nc1c[c]ccc1; 434
- isopropyl: CC(C)c1cccc(CCN)c1; CC(C)c1c[c]ccc1 + [CH2]CN; 434
- tert-butyl: CC(C)(C)c1cccc(CCN)c1; CC(C)(C)c1c[c]ccc1 + [CH2]CN; 434
- cyclopropyl: NCCc1cccc(C2CC2)c1; [CH2]CN + [c]1cccc(C2CC2)c1; 435
- phenyl: NCCc1cccc(-c2ccccc2)c1; [CH2]CN + [c]1cccc(-c2ccccc2)c1; 435
- vinyl: C=Cc1cccc(CCN)c1; C=Cc1c[c]ccc1 + [CH2]CN; 435
- methylthio: CSc1cccc(CCN)c1; CSc1c[c]ccc1 + [CH2]CN; 435
- hydroxy: NCCc1cccc(O)c1; [CH2]CN + Oc1c[c]ccc1; 435
- mercapto: NCCc1cccc(S)c1; [CH2]CN + Sc1c[c]ccc1; 435
- acetamido: CC(=O)Nc1cccc(CCN)c1; CC(=O)Nc1c[c]ccc1 + [CH2]CN; 436
- acetyl: CC(=O)c1cccc(CCN)c1; CC(=O)c1c[c]ccc1 + [CH2]CN; 436
- benzyl: NCCc1cccc(Cc2ccccc2)c1; [CH2]CN + [c]1cccc(Cc2ccccc2)c1; 436
- bromo: NCCc1cccc(Br)c1; [CH2]CN + Brc1c[c]ccc1; 436
- ethynyl: C#Cc1cccc(CCN)c1; C#Cc1c[c]ccc1 + [CH2]CN; 436
- fluoro: NCCc1cccc(F)c1; [CH2]CN + Fc1c[c]ccc1; 436
- chloro: NCCc1cccc(Cl)c1; [CH2]CN + Clc1c[c]ccc1; 436
- formyl: NCCc1cccc(C=O)c1; [CH2]CN + O=Cc1c[c]ccc1; 436
- methoxycarbonyl: COC(=O)c1cccc(CCN)c1; COC(=O)c1c[c]ccc1 + [CH2]CN; 436
- carboxy: NCCc1cccc(C(=O)O)c1; [CH2]CN + O=C(O)c1c[c]ccc1; 437
- carbamoyl: NCCc1cccc(C(N)=O)c1; [CH2]CN + NC(=O)c1c[c]ccc1; 437
- acetoxy: CC(=O)Oc1cccc(CCN)c1; CC(=O)Oc1c[c]ccc1 + [CH2]CN; 438
- trifluoromethyl: NCCc1cccc(C(F)(F)F)c1; [CH2]CN + FC(F)(F)c1c[c]ccc1; 438
- cyano: N#Cc1cccc(CCN)c1; N#Cc1c[c]ccc1 + [CH2]CN; 439
- methylsulfonyl: CS(=O)(=O)c1cccc(CCN)c1; CS(=O)(=O)c1c[c]ccc1 + [CH2]CN; 439
- nitro: NCCc1cccc([N+](=O)[O-])c1; [CH2]CN + O=[N+]([O-])c1c[c]ccc1; 439

**Proton affinity**

substituent: molecule; product; proton affinity (kJ/mol)
- carboxy: O=C(O)c1nc(S)co1; O=C(O)c1[nH+]c(S)co1; 859
- carbamoyl: NC(=O)c1nc(S)co1; NC(=O)c1[nH+]c(S)co1; 877
- mercapto: Sc1coc(S)n1; Sc1coc(S)[nH+]1; 887
- hydroxymethyl: OCc1nc(S)co1; OCc1[nH+]c(S)co1; 904
- methylthio: CSc1nc(S)co1; CSc1[nH+]c(S)co1; 905
- ethyl: CCc1nc(S)co1; CCc1[nH+]c(S)co1; 908
- acetoxy: CC(=O)Oc1nc(S)co1; CC(=O)Oc1[nH+]c(S)co1; 909
- cyclopropyl: Sc1coc(C2CC2)n1; Sc1coc(C2CC2)[nH+]1; 912
- isopropyl: CC(C)c1nc(S)co1; CC(C)c1[nH+]c(S)co1; 915
- aminomethyl: NCc1nc(S)co1; NCc1[nH+]c(S)co1; 923
- benzyl: Sc1coc(Cc2ccccc2)n1; Sc1coc(Cc2ccccc2)[nH+]1; 926
- acetamido: CC(=O)Nc1nc(S)co1; CC(=O)Nc1[nH+]c(S)co1; 932
- dimethylamino: CN(C)c1nc(S)co1; CN(C)c1[nH+]c(S)co1; 947